Computed positions (Å), a relaxed molecule. Atoms in no particular order

atom x y z
H1 2.580 -0.415 -1.020
S2 1.399 -1.964 0.118
C3 1.170 0.725 -0.134
O4 -2.038 0.501 -0.461
N5 0.347 0.758 0.924
H6 -1.007 1.791 2.090
O7 2.469 -2.831 -0.235
S8 1.341 1.929 -1.249
C9 -0.653 1.772 1.060
O10 0.880 -1.929 1.451
O11 -2.673 2.563 0.156
N12 1.945 -0.437 -0.233
H13 -3.417 2.335 -0.416
H14 -0.239 2.749 0.820
H15 -0.689 -1.424 -0.813
H16 -0.366 -3.186 -0.749
H17 0.317 -0.059 1.520
C18 0.049 -2.208 -0.982
C19 -1.840 1.514 0.155
H20 0.426 -2.184 -2.000

SMILES: CS(=O)(=O)NC(=S)NCC(=O)O